## Calculated tautomers (isolated molecules, 298.15 K, from a machine-learned potential, ±1.5 kJ/mol)

tautomer A,tautomer B,ΔH (A to B) (kJ/mol),ΔG (A to B) (kJ/mol),B at equilibrium (%)
N#CC1CC=C(O)O1,N#CC1CCC(=O)O1,-98.9,-96.9,>99
NC1CC(Br)=C(O)O1,NC1CC(Br)C(=O)O1,-98.4,-95.7,>99
N=C1CC(Br)OC1O,NC1CC(Br)OC1=O,-71.8,-72.7,>99
NC1=C(O)OC(Br)C1,NC1CC(Br)OC1=O,-99.1,-96.1,>99
NC1=CC(Br)OC1O,NC1CC(Br)OC1=O,-63.2,-62.0,>99